# Tautomeric equilibria, computed (gas phase, 298.15 K, machine-learned potential, ±0.4 kcal/mol)

tautomer A: tautomer B | ΔH (A to B) (kcal/mol) | ΔG (A to B) (kcal/mol)
- C=CC=CC=CC(=N)O: C=CC=CC=CC(N)=O | -10.7 | -11.9
- CSC(C)CC=C(O)O: CSC(C)CCC(=O)O | -22.9 | -23.5
- OCOC(O)=C(O)O: O=C(OCO)C(O)O | -26.7 | -26.5
- O=C(O)C(O)OCO: O=C(OCO)C(O)O | 1.0 | 1.2
- N=CC(O)CC(=O)O: NCC(=O)CC(=O)O | -5.1 | -5.7
- N=CC(O)C=C(O)O: NCC(=O)CC(=O)O | -26.0 | -26.9
- NC=C(O)C=C(O)O: NCC(=O)CC(=O)O | -21.2 | -22.0
- NCC(O)=CC(=O)O: NCC(=O)CC(=O)O | 2.0 | 1.1
- C=C(O)OC(C)CCN: CC(=O)OC(C)CCN | -27.5 | -27.5
- C=C(O)CCCC(C)C: CC(=O)CCCC(C)C | -11.8 | -12.5
- CC(O)=CCCC(C)C: CC(=O)CCCC(C)C | -10.9 | -11.5
- C=C(O)OCNCS: CC(=O)OCNCS | -28.6 | -28.9
- CNC=N: CN=CN | -0.1 | 0.3
- NCC(O)N=O: NCC(=O)NO | -25.4 | -25.4
- NC=C(O)NO: NCC(=O)NO | -22.0 | -22.0
- NCC(O)=NO: NCC(=O)NO | -3.4 | -3.1
- N=CC(O)NO: NCC(=O)NO | -18.0 | -18.6
- C=C(C)CC(=O)C(=C)O: C=C(C)CC(=O)C(C)=O | -4.9 | -6.1
- C=C(O)C(=O)C=C(C)C: C=C(C)CC(=O)C(C)=O | -1.5 | -2.1
- C=C(C)C=C(O)C(C)=O: C=C(C)CC(=O)C(C)=O | 1.6 | 0.5
- C=C(C)C=C(O)C(=C)O: C=C(C)CC(=O)C(C)=O | -14.6 | -15.7